**Conformers, computed (gas phase, atoms numbered as in the SMILES, hydrogens last, ±0.1 kcal/mol)**

C/C=N\Cc1ccncc1

conformer  shape                               energy above the lowest (kcal/mol)
1          C2-N3-C4-C5 179°; N3-C4-C5-C6 5°    0.00
2          C2-N3-C4-C5 -176°; N3-C4-C5-C6 -5°  0.21
3          C2-N3-C4-C5 -81°; N3-C4-C5-C6 142°  0.63

CC/C=N/CBr

conformer  shape                                  energy above the lowest (kcal/mol)
1          C1-C2-C3-N4 0°; C3-N4-C5-Br6 -111°     0.00
2          C1-C2-C3-N4 -116°; C3-N4-C5-Br6 -110°  0.40
3          C1-C2-C3-N4 -120°; C3-N4-C5-Br6 111°   0.48